## Vibrations (calculated, isolated molecules, harmonic)

### C=C[C@@H](N)OC(=O)CC(C)(C)C, C9H17NO2

Vibrational wavenumbers, cm⁻¹: 26, 50, 71, 101, 111, 186, 202, 233, 256, 277, 286, 301, 310, 359, 376, 394, 408, 429, 443, 497, 576, 645, 692, 735, 812, 825, 897, 914, 936, 941, 955, 955, 963, 966, 985, 1023, 1058, 1060, 1070, 1153, 1165, 1234, 1264, 1276, 1287, 1321, 1321, 1353, 1380, 1404, 1408, 1432, 1434, 1466, 1479, 1486, 1490, 1492, 1512, 1514, 1522, 1655, 1701, 1768, 3024, 3026, 3032, 3058, 3091, 3101, 3102, 3103, 3105, 3109, 3118, 3128, 3158, 3185, 3254, 3526, 3625
Zero-point energy: 159.5 kcal/mol
Entropy at 298.15 K (vibrations below 60 cm^-1 counted as 60): 485.6 J/(mol K)
Rotational constants (GHz): 1.956, 0.454, 0.435

### CC(=O)[C@@H](CS(C)(=O)=O)C(=O)O, C6H10O5S

Vibrational wavenumbers, cm⁻¹: 51, 67, 90, 125, 135, 173, 206, 219, 258, 304, 339, 346, 374, 398, 440, 482, 504, 569, 586, 644, 684, 733, 765, 821, 848, 880, 949, 986, 993, 1015, 1042, 1080, 1158, 1196, 1217, 1238, 1294, 1323, 1333, 1358, 1364, 1406, 1446, 1456, 1470, 1474, 1481, 1493, 1747, 1819, 3004, 3047, 3063, 3097, 3124, 3158, 3168, 3171, 3188, 3390
Zero-point energy: 105.5 kcal/mol
Entropy at 298.15 K (vibrations below 60 cm^-1 counted as 60): 462.6 J/(mol K)
Rotational constants (GHz): 1.175, 0.780, 0.561

### CCO[C@@H](O[C@@H]1CC[C@@H](OCC)NC1)[C@@H](OC)c1ccsc1, C16H27NO4S

Vibrational wavenumbers, cm⁻¹: 21, 28, 36, 37, 52, 62, 71, 73, 87, 96, 118, 139, 155, 168, 184, 205, 221, 247, 250, 269, 298, 307, 336, 346, 364, 393, 400, 409, 467, 470, 479, 483, 533, 550, 588, 630, 649, 672, 701, 719, 757, 768, 804, 822, 825, 834, 857, 878, 885, 900, 909, 913, 919, 948, 959, 966, 1013, 1026, 1038, 1063, 1078, 1093, 1095, 1103, 1116, 1117, 1130, 1134, 1155, 1159, 1180, 1187, 1190, 1192, 1194, 1207, 1225, 1225, 1230, 1260, 1284, 1297, 1311, 1335, 1351, 1351, 1362, 1368, 1379, 1384, 1396, 1400, 1402, 1408, 1416, 1424, 1427, 1431, 1438, 1443, 1478, 1486, 1490, 1492, 1493, 1497, 1502, 1504, 1508, 1514, 1519, 1525, 1533, 1569, 2984, 2997, 3006, 3007, 3012, 3019, 3022, 3031, 3031, 3043, 3047, 3048, 3062, 3087, 3088, 3092, 3100, 3108, 3121, 3127, 3134, 3135, 3136, 3235, 3239, 3255, 3541
Zero-point energy: 266.0 kcal/mol
Entropy at 298.15 K (vibrations below 60 cm^-1 counted as 60): 680.8 J/(mol K)
Rotational constants (GHz): 0.341, 0.172, 0.129

### N#Cc1ccc2cccc(Br)c2c1, C11H6BrN

Vibrational wavenumbers, cm⁻¹: 72, 102, 128, 184, 192, 244, 299, 397, 404, 417, 436, 518, 535, 552, 570, 660, 666, 685, 760, 794, 830, 848, 894, 919, 922, 983, 994, 995, 1075, 1159, 1166, 1179, 1224, 1244, 1282, 1348, 1395, 1406, 1466, 1480, 1539, 1601, 1640, 1670, 2281, 3186, 3189, 3202, 3214, 3216, 3217
Zero-point energy: 84.9 kcal/mol
Entropy at 298.15 K (vibrations below 60 cm^-1 counted as 60): 425.1 J/(mol K)
Rotational constants (GHz): 0.809, 0.473, 0.298

### NC(=O)c1nc2scnc2nc1F, C6H3FN4OS

Vibrational wavenumbers, cm⁻¹: 12, 82, 138, 176, 244, 266, 305, 368, 368, 376, 451, 475, 526, 559, 606, 612, 664, 699, 701, 757, 772, 811, 822, 867, 868, 1092, 1101, 1170, 1249, 1290, 1340, 1353, 1426, 1475, 1487, 1566, 1598, 1605, 1777, 3224, 3609, 3753
Zero-point energy: 61.0 kcal/mol
Entropy at 298.15 K (vibrations below 60 cm^-1 counted as 60): 421.1 J/(mol K)
Rotational constants (GHz): 1.516, 0.515, 0.384

### CC(C)(C)C(C)(C)CC=O, C9H18O

Vibrational wavenumbers, cm⁻¹: 57, 81, 117, 196, 233, 256, 266, 283, 292, 311, 319, 333, 373, 379, 385, 392, 447, 469, 500, 531, 670, 801, 855, 902, 945, 951, 955, 957, 967, 991, 1021, 1036, 1065, 1078, 1179, 1186, 1218, 1253, 1272, 1280, 1303, 1327, 1400, 1405, 1410, 1419, 1431, 1438, 1469, 1488, 1491, 1496, 1496, 1503, 1511, 1520, 1521, 1524, 1532, 1772, 2926, 3033, 3034, 3036, 3037, 3040, 3045, 3102, 3104, 3105, 3110, 3113, 3113, 3117, 3120, 3123, 3124, 3128
Zero-point energy: 159.6 kcal/mol
Entropy at 298.15 K (vibrations below 60 cm^-1 counted as 60): 441.6 J/(mol K)
Rotational constants (GHz): 2.055, 0.854, 0.821